Computed enthalpies of isomers of C14H20F2N2O2S3Si (isolated molecules, 298.15 K, machine-learned potential, ±0.015 eV)

isomer: enthalpy above the lowest of these (eV)
CS[C@@H]1C[C@]2(F)NCS[C@@]12S(=O)(=O)c1cc(F)nc([Si](C)(C)C)c1: 1.179
CS[C@@H]1C[C@@]2(F)NCS[C@@]12S(=O)(=O)c1cc(F)nc([Si](C)(C)C)c1: 0.201
CS[C@@H]1C[C@]2(F)NCS[C@]12S(=O)(=O)c1cc(F)nc([Si](C)(C)C)c1: 0.000